Computed vibrations (gas phase, harmonic)

**C(=N\c1cnc2c(n1)CCC2)/[C@@H]1CCCc2cnncc21, C16H17N5**

Frequencies (harmonic, cm-1): 8, 27, 36, 63, 88, 123, 140, 165, 184, 211, 234, 282, 286, 317, 353, 386, 418, 433, 453, 456, 467, 508, 524, 582, 593, 602, 632, 642, 669, 747, 763, 766, 793, 823, 846, 862, 863, 892, 899, 922, 925, 938, 955, 965, 989, 999, 1017, 1027, 1039, 1053, 1070, 1106, 1135, 1143, 1158, 1172, 1184, 1190, 1208, 1218, 1227, 1238, 1254, 1268, 1275, 1280, 1292, 1317, 1318, 1322, 1337, 1351, 1354, 1374, 1384, 1388, 1402, 1414, 1470, 1480, 1484, 1485, 1487, 1496, 1503, 1510, 1593, 1612, 1616, 1619, 1691, 3020, 3027, 3038, 3040, 3042, 3047, 3062, 3062, 3081, 3094, 3096, 3112, 3113, 3126, 3166, 3173, 3200
Zero-point energy: 195.7 kcal/mol
Entropy at 298.15 K (vibrations below 60 cm^-1 counted as 60): 551.4 J/(mol K)
Rotational constants (GHz): 0.693, 0.135, 0.123

**CN1[C@@](Cl)(C(F)(F)F)[C@H](NN)C[C@@]1(O)Cl, C6H10Cl2F3N3O**

Frequencies (harmonic, cm-1): 47, 74, 91, 122, 126, 161, 177, 188, 210, 223, 245, 270, 282, 312, 330, 342, 361, 364, 387, 390, 418, 539, 541, 562, 593, 600, 628, 663, 735, 754, 860, 890, 951, 969, 1025, 1043, 1056, 1103, 1155, 1160, 1189, 1198, 1211, 1230, 1248, 1275, 1293, 1329, 1336, 1372, 1390, 1401, 1413, 1472, 1496, 1507, 1520, 1524, 1672, 3043, 3063, 3100, 3127, 3168, 3170, 3492, 3525, 3597, 3834
Zero-point energy: 114.6 kcal/mol
Entropy at 298.15 K (vibrations below 60 cm^-1 counted as 60): 516.3 J/(mol K)
Rotational constants (GHz): 0.614, 0.463, 0.380